## Computed acidities (isolated molecules, 298.15 K, machine-learned potential, ±0.4 kcal/mol)

### N#CC1C=CC1

ion formed,atom,deprotonation enthalpy (kcal/mol)
N#C[C-]1C=CC1,C,367.0

### N#CCC1=CCC1

ion formed,atom,deprotonation enthalpy (kcal/mol)
N#C[CH-]C1=CCC1,C,353.6

### NC(=O)C1=CC(F)C1

ion formed,atom,deprotonation enthalpy (kcal/mol)
[NH-]C(=O)C1=CC(F)C1,N,351.0